Reaction enthalpies from bond strengths (calculated, gas phase, 298.15 K, bond dissociation enthalpies in kcal/mol, machine-learned potential, ±0.4 kcal/mol)

C=C=C (allene) + BrBr (bromine) -> C=C=CBr + Br (hydrogen bromide)
Broken: C-H in C=C=C (allene) 90.6, Br-Br in BrBr (bromine) 46.0
Formed: C-Br in C=C=CBr 57.3, H-Br in Br (hydrogen bromide) 87.2
ΔH = 136.6 - 144.5 = -7.9 kcal/mol